Enthalpies of isomers (computed, gas phase, 298.15 K)

C4H6O3 (±0.007 eV):

isomer: relative enthalpy (eV)
- O=C(O)C/C=C\O: 0.000
- O=C(O)C/C=C/O: 0.117

C5H9ClF3NO (±0.02 eV):

- NC[C@@H](Cl)CCOC(F)(F)F: 0.000
- NC[C@@H](CCCl)OC(F)(F)F: 0.019
- NCCC[C@@H](Cl)OC(F)(F)F: 0.105
- NC[C@@H](CCl)COC(F)(F)F: 0.106
- CN(C)[C@@H](Cl)COC(F)(F)F: 0.415
- CN(C)C[C@@H](Cl)OC(F)(F)F: 0.667

C7H10O3S (±0.009 eV):

- C[S@@](=O)C[C@@H](O)c1ccco1: 0.000
- C[S@@](=O)C[C@H](O)c1ccco1: 0.004

C7H11NOS (±0.009 eV):

- C=C/C=C(\C(=O)S)N(C)C: 0.000
- C=C/C=C(/C(=O)S)N(C)C: 0.067